# Computed tautomers (gas phase, 298.15 K, ±3 kJ/mol)

tautomer A	tautomer B	ΔH (A to B) (kJ/mol)	ΔG (A to B) (kJ/mol)
C=C(O)OC(COc1ccccc1)C(C)=O	CC(=O)OC(COc1ccccc1)C(C)=O	-112	-115
C=C(O)OC(COc1ccccc1)=C(C)O	CC(=O)OC(COc1ccccc1)C(C)=O	-151	-157
C=C(O)OC(COc1ccccc1)C(=C)O	CC(=O)OC(COc1ccccc1)C(C)=O	-160	-166
C=C(O)C(COc1ccccc1)OC(C)=O	CC(=O)OC(COc1ccccc1)C(C)=O	-45	-48
C=C(O)OC(COc1ccccc1)C(C)C	CC(=O)OC(COc1ccccc1)C(C)C	-114	-116
C=C(O)OC(CS(C)=O)C(F)(F)F	CC(=O)OC(CS(C)=O)C(F)(F)F	-94	-99
C=C(O)OC(C[SiH3])C(C)C	CC(=O)OC(C[SiH3])C(C)C	-112	-115